Calculated reaction thermochemistry (isolated molecules, 298.15 K, ±0.7 kcal/mol):

reaction	reaction enthalpy (kcal/mol)
N=C=NCc1ccccc1 + O[N+](=O)[O-] ⇌ N=C=NCc1cccc([N+](=O)[O-])c1 + O	-30.1
N=C=NCc1ccccc1 + C ⇌ CN=C=N + Cc1ccccc1	3.8
N=C=NCc1ccccc1 + ClCl ⇌ N=C=NC(Cl)c1ccccc1 + Cl	-29.4
N=C=NCc1ccccc1 + ClCl ⇌ N=C=NCc1cccc(Cl)c1 + Cl	-29.3